## Geometry and vibrations (computed, isolated molecules, Å, at the energy minimum)

### CSCC(=O)/N=C/Oc1ccccc1, C10H11NO2S

Frequencies (harmonic, cm-1): 13, 17, 37, 59, 72, 121, 153, 185, 200, 248, 260, 285, 403, 417, 460, 497, 500, 614, 623, 664, 696, 705, 738, 780, 798, 822, 841, 894, 921, 975, 982, 985, 1004, 1008, 1015, 1021, 1043, 1094, 1131, 1171, 1173, 1194, 1233, 1257, 1322, 1331, 1347, 1364, 1397, 1455, 1473, 1491, 1491, 1528, 1640, 1650, 1691, 1748, 3048, 3081, 3140, 3149, 3151, 3156, 3189, 3198, 3207, 3214, 3217
Zero-point energy: 121.5 kcal/mol
Entropy at 298.15 K (vibrations below 60 cm^-1 counted as 60): 500.7 J/(mol K)
Rotational constants (GHz): 1.366, 0.278, 0.264

25
CSCC(=O)/N=C/Oc1ccccc1 C10H11NO2S
H -1.854 0.864 -4.791
C -0.855 0.009 1.066
H 3.001 -1.924 1.370
H -1.001 0.033 2.143
O 0.551 -2.137 2.125
C -2.205 -0.340 -3.049
C -1.390 1.892 -1.595
H 3.048 0.403 4.426
C -1.423 1.937 -2.985
O -1.796 0.718 0.439
C -1.768 0.724 -0.959
H -2.463 -1.291 -1.128
C -2.178 -0.397 -1.661
H -2.522 -1.206 -3.612
C 0.945 -1.340 1.302
C -1.829 0.824 -3.712
S 2.878 0.372 2.079
H 1.755 -0.710 3.929
C 2.406 -1.062 1.079
H -1.081 2.744 -1.008
H 2.597 -0.791 0.045
C 2.766 -0.371 3.717
H -1.130 2.843 -3.497
H 3.457 -1.207 3.803
N 0.091 -0.589 0.475

### CSCC(=O)/N=C\c1cccs1, C8H9NOS2

Frequencies (harmonic, cm-1): 25, 33, 70, 112, 116, 130, 159, 179, 218, 272, 330, 418, 454, 487, 571, 595, 631, 696, 726, 737, 760, 789, 812, 853, 875, 876, 906, 938, 966, 982, 1016, 1065, 1096, 1130, 1158, 1242, 1260, 1278, 1361, 1391, 1438, 1448, 1463, 1473, 1486, 1559, 1697, 1743, 3049, 3076, 3110, 3141, 3146, 3151, 3222, 3238, 3254
Zero-point energy: 97.8 kcal/mol
Entropy at 298.15 K (vibrations below 60 cm^-1 counted as 60): 468.9 J/(mol K)
Rotational constants (GHz): 1.113, 0.530, 0.477

21
CSCC(=O)/N=C\c1cccs1 C8H9NOS2
H -0.544 1.083 3.202
S 0.506 -0.750 2.161
H 1.813 -0.096 0.236
C 1.997 -0.647 1.155
C 0.203 1.015 2.415
H -3.191 0.480 -0.002
C -0.699 -1.873 -2.604
H 1.089 -0.794 -3.152
S -2.011 -1.635 -1.542
C -1.358 -0.146 -0.970
C 0.200 -0.842 -2.543
H -0.656 -2.756 -3.218
C -2.111 0.613 0.024
H 2.273 -1.669 0.906
N -1.667 1.403 0.920
C -0.177 0.153 -1.610
C -0.314 1.662 1.151
H 0.364 1.069 -1.433
H 1.120 1.512 2.723
H 2.804 -0.181 1.715
O 0.360 2.401 0.468